Geometry and vibrations (calculated, gas phase, Å, at the energy minimum)

CO[C@H](C)CC1CC1, C7H14O:

Frequencies (harmonic, cm-1): 55, 69, 100, 146, 205, 237, 276, 339, 343, 404, 486, 536, 779, 805, 821, 846, 896, 933, 943, 999, 1038, 1052, 1073, 1128, 1134, 1148, 1168, 1183, 1194, 1205, 1224, 1237, 1294, 1310, 1379, 1396, 1410, 1435, 1471, 1478, 1480, 1494, 1503, 1510, 1519, 1520, 2976, 2997, 3025, 3041, 3056, 3072, 3119, 3125, 3133, 3138, 3144, 3181, 3224, 3238
Zero-point energy: 524 kJ/mol
Entropy at 298.15 K (vibrations below 60 cm^-1 counted as 60): 401.5 J/(mol K)
Rotational constants (GHz): 3.629, 1.128, 0.974

22
CO[C@H](C)CC1CC1
H 3.3079 -0.2128 -0.6568
C 0.6051 -0.2608 -0.6584
H 3.3390 1.0321 0.6024
H -1.4558 -0.5030 2.7817
H 0.6740 -1.1365 0.0014
H -0.5337 1.3486 1.3844
C 0.9245 -0.6682 -2.0864
H -0.8271 1.2387 -1.1456
C 2.7614 0.2089 0.1908
H -1.5051 -0.3753 -0.9634
H 1.9295 -1.0775 -2.1734
O 1.5092 0.7294 -0.1869
H 0.8464 0.1980 -2.7428
H -3.3420 0.4141 0.4993
C -1.1715 0.6343 0.8839
H -2.9524 1.3639 2.0019
C -2.6203 0.6439 1.2699
C -1.7229 -0.4727 1.7367
H -1.8505 -1.4404 1.2723
C -0.7870 0.3311 -0.5377
H 2.6479 -0.5665 0.9552
H 0.2236 -1.4293 -2.4286

O[C@H]([SiH3])[C@H](O)Cc1ccc(Cl)cc1, C9H13ClO2Si:

Frequencies (harmonic, cm-1): 32, 44, 48, 79, 116, 143, 159, 241, 265, 283, 308, 322, 337, 377, 418, 424, 433, 459, 488, 546, 623, 643, 645, 679, 737, 794, 826, 846, 849, 880, 937, 959, 966, 967, 985, 1019, 1036, 1040, 1084, 1110, 1121, 1122, 1164, 1197, 1221, 1234, 1252, 1303, 1312, 1339, 1347, 1385, 1388, 1429, 1438, 1480, 1531, 1620, 1646, 2246, 2253, 2282, 2975, 3009, 3044, 3098, 3175, 3184, 3212, 3213, 3783, 3818
Zero-point energy: 526 kJ/mol
Entropy at 298.15 K (vibrations below 60 cm^-1 counted as 60): 498.2 J/(mol K)
Rotational constants (GHz): 1.766, 0.223, 0.211

26
O[C@H]([SiH3])[C@H](O)Cc1ccc(Cl)cc1
C 1.1969 0.9028 2.9681
C 0.3324 0.9643 0.7017
C 0.2761 1.8752 3.3364
H -1.9447 -0.2809 0.4709
O -1.9149 -0.5036 -0.4633
O -1.5513 -2.4633 -2.2700
H -1.3187 3.1620 2.7162
Cl 0.2409 2.4383 4.9726
C 1.2163 0.4541 1.6538
H -1.2676 2.3545 0.3735
H -1.0055 -0.5513 -2.8717
H 1.9348 -0.3022 1.3641
H 0.7183 -2.7665 -4.1527
H 1.9304 -0.9364 -3.1665
C -0.5785 1.9430 1.0992
H -2.3250 -2.1902 -1.7658
H -0.0445 1.1756 -1.3966
Si 0.9860 -2.0416 -2.9006
H 1.8858 0.5094 3.7007
C 0.3244 0.4211 -0.6998
H 1.5845 -2.9481 -1.9006
H -0.1933 -1.6004 -0.1456
C -0.6440 -1.3636 -2.2258
H 1.3416 0.1600 -0.9977
C -0.5667 -0.8148 -0.8126
C -0.6137 2.4026 2.4120

C=Cc1ncccc1C(C)(C)F, C10H12FN:

Frequencies (harmonic, cm-1): 34, 97, 112, 180, 186, 218, 274, 275, 301, 320, 356, 397, 431, 471, 526, 572, 580, 609, 654, 700, 812, 826, 827, 881, 943, 964, 965, 975, 1004, 1019, 1035, 1036, 1088, 1103, 1160, 1192, 1209, 1242, 1269, 1290, 1324, 1339, 1411, 1427, 1430, 1470, 1484, 1485, 1492, 1502, 1514, 1603, 1629, 1673, 3056, 3058, 3134, 3137, 3157, 3157, 3162, 3170, 3207, 3229, 3234, 3263
Zero-point energy: 520 kJ/mol
Entropy at 298.15 K (vibrations below 60 cm^-1 counted as 60): 434.8 J/(mol K)
Rotational constants (GHz): 1.247, 0.879, 0.581

24
C=Cc1ncccc1C(C)(C)F
C -0.5608 -1.1095 -1.9873
H -0.6809 3.5321 0.5053
H -2.1720 -2.4786 -0.2410
C 2.2092 1.4070 1.4141
H -1.7808 0.9078 -0.5828
C -1.6141 -1.6882 0.2583
F 0.3556 -2.6359 -0.5062
C 1.7968 -0.8057 0.6509
H -2.2445 -0.8073 0.3369
N 1.0365 1.8337 0.9649
H -1.1420 -1.9148 -2.4334
C -0.3383 -1.4108 -0.5163
H -1.0854 -0.1706 -2.1375
H 2.8310 2.1483 1.9001
H -2.3199 3.2254 -0.3174
H 2.0912 -1.8351 0.5257
C 0.2121 0.9683 0.3513
C 2.6385 0.0937 1.2821
H -1.3588 -2.0164 1.2639
C -1.3714 2.8483 0.0354
H 3.6016 -0.2134 1.6621
C 0.5569 -0.3864 0.1692
H 0.4021 -1.0477 -2.4904
C -1.0626 1.5560 -0.1080